Distorted molecules: calculated positions (pm) and forces (nN, ±0.014); atoms in the order of the SMILES, hydrogens last

# C=C(/C=C\O)P(C)C

Energy above the relaxed shape: 1534 zJ

atom x y z Fx Fy Fz
C1 166.4 64.1 50.7 -1.227 -4.333 5.086
C2 42.6 74.3 -12.9 10.459 -0.508 -1.299
C3 62.9 157.2 -146.9 -9.533 -11.340 9.990
C4 -46.1 158.8 -215.5 1.049 9.053 -11.382
O5 -158.3 103.9 -242.2 -5.908 -6.053 6.768
P6 -73.4 -62.7 15.7 -7.204 6.089 2.510
C7 -114.8 -27.2 202.9 7.584 -7.279 -0.621
C8 -23.4 -220.9 33.5 32.025 28.590 -13.036
H9 259.0 114.9 34.7 0.005 1.469 -1.304
H10 195.8 -12.2 145.0 -2.436 2.839 -3.822
H11 125.9 224.6 -168.8 8.043 7.121 -1.086
H12 -33.3 243.4 -301.9 -0.396 -2.896 2.335
H13 -189.9 43.4 -152.8 2.038 2.393 -4.744
H14 -156.3 61.6 205.1 -2.312 7.787 0.687
H15 -6.5 -38.9 267.4 -5.117 0.801 -2.713
H16 -191.4 -93.0 242.1 0.374 -1.056 -0.125
H17 99.9 -226.3 104.6 -5.408 0.528 -1.991
H18 -52.9 -291.3 54.5 -17.563 -34.888 10.916
H19 57.7 -254.8 -70.4 -4.474 1.686 3.830

# O=CC[C@H](O)[C@@H](O)Oc1ccccc1

Energy above the relaxed shape: 57 zJ

atom x y z Fx Fy Fz
O1 -162.5 -317.7 330.6 1.354 0.255 -1.170
C2 -54.2 -341.1 278.6 -0.903 -0.217 0.511
C3 10.4 -262.9 164.3 -0.182 -2.641 1.074
C4 -69.5 -141.7 128.2 0.340 2.410 2.583
O5 -200.6 -173.5 90.0 -0.086 -0.077 -0.314
C6 -4.8 -74.0 10.3 -0.593 1.702 0.393
O7 -25.0 -147.2 -103.7 -0.983 -0.385 -1.112
O8 -59.5 58.0 4.8 -0.825 -1.868 0.831
C9 1.1 147.4 -74.6 0.848 0.003 -1.002
C10 99.6 115.1 -167.3 0.698 3.935 -0.216
C11 162.5 218.3 -238.4 -1.307 1.216 -0.560
C12 116.7 352.3 -224.8 3.156 -0.895 -1.939
C13 18.9 380.8 -134.9 -1.356 0.190 0.965
C14 -39.1 277.8 -60.8 -1.019 2.055 0.562
H15 3.2 -427.2 317.7 0.163 0.217 -0.287
H16 112.1 -241.5 201.5 -0.433 0.276 -0.595
H17 19.6 -333.5 77.9 -0.009 0.871 0.943
H18 -70.0 -70.0 219.3 0.030 -1.508 -2.331
H19 -242.2 -212.6 167.0 -0.262 -0.183 0.258
H20 101.7 -64.0 22.8 0.823 -0.120 0.262
H21 -120.2 -167.3 -106.7 0.657 0.041 0.006
H22 134.4 19.7 -182.9 0.718 -3.390 -0.365
H23 238.0 195.0 -314.4 -0.398 0.055 0.774
H24 164.1 433.9 -282.5 -0.518 -1.136 0.570
H25 -13.5 483.9 -122.9 -0.123 -0.468 0.167
H26 -118.3 302.5 9.2 0.212 -0.332 -0.006

# COC(=O)/C=C\C(=O)CCC(=O)O

Energy above the relaxed shape: 322 zJ

atom x y z Fx Fy Fz
C1 -113.7 61.3 -426.0 -5.526 -1.463 2.669
O2 -162.0 -31.9 -316.5 -0.602 0.728 -3.579
C3 -109.6 -13.9 -196.7 0.403 1.373 -2.260
O4 -26.5 72.8 -178.9 0.060 -0.562 1.715
C5 -168.2 -111.4 -106.5 6.528 4.675 10.302
C6 -129.9 -104.6 32.3 -1.132 3.107 -11.545
C7 -43.0 -3.5 87.2 -0.196 6.512 7.775
O8 -93.9 96.5 160.1 4.064 -7.536 -6.102
C9 112.4 -38.7 86.6 -3.810 8.742 -0.321
C10 183.5 57.1 190.1 0.192 -5.743 -2.963
C11 148.5 17.0 325.7 2.666 2.860 2.997
O12 91.6 -79.8 360.1 -2.223 -3.282 0.673
O13 199.2 106.3 418.9 -1.135 -0.922 0.857
H14 -171.7 28.6 -512.8 0.790 -0.030 0.303
H15 -143.9 161.6 -398.2 0.353 0.167 0.048
H16 -12.2 49.5 -430.6 3.878 -0.191 -0.747
H17 -233.0 -180.2 -137.0 -3.897 -4.187 -2.220
H18 -168.1 -172.7 93.9 -2.380 -4.199 4.225
H19 133.0 -8.3 -16.6 1.003 -0.485 0.247
H20 121.5 -138.8 101.0 0.899 -4.456 0.908
H21 289.8 48.3 172.9 0.592 0.238 0.447
H22 154.2 154.0 178.7 -1.176 4.195 -1.062
H23 169.1 75.8 509.0 0.649 0.459 -2.365